Geometry and vibrations (computed, isolated molecules, Å, at the energy minimum)

**CO[C@]1(B(O)O)[C@H](B(O)O)NCCC[C@H]2COCS[C@H]21, C10H21B2NO6S**

Vibrational wavenumbers, cm⁻¹: 53, 71, 82, 82, 102, 109, 127, 136, 154, 164, 184, 192, 213, 219, 244, 263, 275, 304, 308, 314, 331, 355, 402, 405, 418, 437, 444, 478, 495, 525, 538, 564, 578, 605, 627, 646, 675, 705, 740, 744, 770, 799, 809, 830, 867, 878, 926, 946, 952, 962, 972, 982, 1019, 1024, 1034, 1047, 1086, 1101, 1108, 1118, 1128, 1137, 1155, 1181, 1186, 1199, 1214, 1237, 1243, 1261, 1263, 1283, 1298, 1318, 1321, 1338, 1346, 1348, 1366, 1376, 1390, 1399, 1405, 1414, 1420, 1425, 1437, 1476, 1486, 1489, 1494, 1499, 1500, 1512, 1520, 1522, 2978, 2991, 3004, 3010, 3017, 3021, 3030, 3051, 3060, 3062, 3097, 3098, 3107, 3130, 3134, 3150, 3586, 3649, 3838, 3859, 3874
Zero-point energy: 214.2 kcal/mol
Entropy at 298.15 K (vibrations below 60 cm^-1 counted as 60): 603.6 J/(mol K)
Rotational constants (GHz): 0.372, 0.316, 0.272

41
CO[C@]1(B(O)O)[C@H](B(O)O)NCCC[C@H]2COCS[C@H]21 C10H21B2NO6S
H -2.047 1.227 -2.778
C -0.572 -1.133 -0.701
C 2.899 0.396 1.870
H 1.684 -3.413 -0.199
H -1.410 -0.977 -0.015
H 3.349 1.132 1.199
S 2.149 -1.192 -0.985
O 1.493 0.564 1.939
H 0.768 -1.448 0.928
C 0.776 0.652 0.680
C -2.101 0.478 -1.985
O 1.757 1.753 -1.471
H -0.731 -0.944 -2.845
C -0.612 -2.635 -0.980
O -2.760 0.279 2.242
C 1.686 -2.928 -1.183
H -0.325 2.019 1.779
H -0.591 -3.186 -0.030
H -3.059 -0.261 2.979
H 2.440 -3.386 -1.817
H 1.847 3.785 0.038
C 0.707 -0.773 0.066
H 2.065 2.560 -1.887
H -2.913 0.441 0.017
H 3.276 0.562 2.876
B -1.398 0.247 2.151
H -1.598 2.746 0.273
C -0.621 1.189 1.126
H 3.173 -0.601 1.529
C -2.449 1.156 -0.660
B 1.366 1.884 -0.175
O -0.711 -0.535 3.026
C -0.784 -0.294 -1.969
N -1.311 1.825 -0.014
H 0.240 -0.379 2.919
H 0.039 0.406 -2.077
H -1.532 -2.886 -1.506
H -3.210 1.913 -0.854
O 1.507 3.043 0.539
O 0.443 -3.097 -1.805
H -2.932 -0.187 -2.240

**CO[C@]1(B(O)O)[C@H](B(O)O)NCCC[C@H]2COCS[C@@H]21, C10H21B2NO6S**

Vibrational wavenumbers, cm⁻¹: 33, 56, 73, 89, 110, 124, 135, 141, 169, 181, 190, 212, 218, 228, 236, 241, 268, 298, 301, 321, 340, 356, 381, 407, 422, 422, 439, 474, 495, 523, 526, 542, 560, 568, 586, 627, 701, 727, 735, 753, 774, 786, 834, 874, 879, 900, 928, 941, 951, 965, 982, 995, 1024, 1027, 1042, 1052, 1076, 1088, 1103, 1107, 1117, 1143, 1154, 1158, 1178, 1185, 1212, 1223, 1242, 1252, 1267, 1271, 1292, 1299, 1309, 1333, 1336, 1347, 1349, 1384, 1385, 1389, 1401, 1410, 1413, 1415, 1430, 1480, 1483, 1491, 1501, 1503, 1505, 1508, 1515, 1541, 2947, 2968, 3001, 3014, 3023, 3028, 3050, 3065, 3066, 3072, 3072, 3084, 3095, 3099, 3129, 3134, 3567, 3791, 3847, 3854, 3864
Zero-point energy: 214.0 kcal/mol
Entropy at 298.15 K (vibrations below 60 cm^-1 counted as 60): 602.5 J/(mol K)
Rotational constants (GHz): 0.428, 0.301, 0.222

41
CO[C@]1(B(O)O)[C@H](B(O)O)NCCC[C@H]2COCS[C@@H]21 C10H21B2NO6S
H -1.727 -0.715 0.217
C 0.518 -0.685 -1.032
H 2.713 1.006 -1.175
N -0.679 0.161 1.809
H 2.527 -2.602 -1.150
H 3.658 0.454 -2.588
C 1.421 -1.238 0.094
H -0.212 -1.444 -1.317
C -0.282 0.588 -0.658
H 1.648 -0.409 0.764
H -1.063 0.880 2.402
S 1.461 -0.434 -2.583
H -3.641 2.456 1.580
H -2.179 0.344 -3.456
H -0.950 -0.917 3.559
H -0.178 -2.694 0.379
O -2.831 1.947 1.655
C 2.740 -1.796 -0.439
C 2.974 0.153 -1.797
H -0.564 3.203 -0.401
C -1.311 0.266 0.491
H 0.204 -2.947 2.890
O -3.478 1.317 -0.499
H -1.706 -1.663 2.159
C -0.810 -1.120 2.496
H -1.161 2.426 -3.410
B -2.585 1.221 0.527
C 0.401 -2.025 2.337
O 0.687 1.545 -0.249
H 1.393 -3.242 0.887
H -3.265 0.734 -1.234
C 0.176 2.756 0.267
H 1.267 -1.549 2.802
H 1.021 3.434 0.350
O 3.613 -0.849 -1.037
H -0.260 2.615 1.256
B -0.980 1.035 -2.030
O -0.727 2.251 -2.574
O -1.873 0.129 -2.573
C 0.733 -2.370 0.890
H 3.306 -2.217 0.391

**CO[C@]1(B(O)O)[C@H](B(O)O)NCCC[C@@H]2COCS[C@@H]21, C10H21B2NO6S**

Vibrational wavenumbers, cm⁻¹: 41, 71, 86, 92, 96, 104, 121, 131, 154, 166, 172, 197, 206, 226, 244, 267, 278, 288, 318, 327, 355, 374, 404, 416, 433, 462, 487, 498, 518, 533, 545, 550, 590, 627, 655, 689, 699, 734, 751, 766, 791, 801, 842, 869, 875, 898, 914, 950, 957, 962, 991, 1012, 1028, 1034, 1044, 1052, 1079, 1093, 1098, 1122, 1128, 1130, 1149, 1160, 1180, 1185, 1218, 1227, 1238, 1247, 1263, 1275, 1297, 1307, 1324, 1338, 1361, 1365, 1378, 1386, 1394, 1398, 1401, 1404, 1418, 1454, 1458, 1475, 1486, 1491, 1496, 1502, 1507, 1509, 1511, 1516, 2979, 2991, 2997, 3024, 3027, 3036, 3039, 3041, 3045, 3066, 3081, 3086, 3109, 3111, 3133, 3138, 3509, 3642, 3776, 3846, 3857
Zero-point energy: 214.7 kcal/mol
Entropy at 298.15 K (vibrations below 60 cm^-1 counted as 60): 600.0 J/(mol K)
Rotational constants (GHz): 0.455, 0.270, 0.246

41
CO[C@]1(B(O)O)[C@H](B(O)O)NCCC[C@@H]2COCS[C@@H]21 C10H21B2NO6S
H 0.703 -0.299 3.925
H -0.094 2.915 -2.789
C -1.029 -0.877 1.961
C 0.766 0.387 -0.783
C -0.178 -0.714 -1.267
C 0.358 -0.227 1.787
H -2.238 -2.524 -0.869
O 3.241 0.592 -1.442
H -0.741 1.279 -2.986
C 0.558 0.851 0.692
C -0.366 2.004 -2.263
H -3.183 -1.389 0.078
C -2.164 -1.663 -0.200
C -0.148 2.541 2.626
O 1.214 -1.256 -3.336
H 1.737 0.860 3.065
H -1.159 2.237 -1.553
H 0.186 -1.606 -0.746
O -1.144 -1.172 -3.568
H -1.058 -1.231 2.993
N -1.611 -0.536 -0.951
H 1.185 -1.465 -4.271
H -2.027 -2.749 1.617
H 1.496 1.362 0.943
H -1.751 0.306 -0.406
H 1.099 -1.013 1.612
H -1.883 -0.933 -2.984
H -0.822 3.300 3.012
H -0.492 -2.626 0.810
O 0.819 1.555 -1.628
B 2.279 -0.157 -0.858
H 0.872 2.938 2.569
C 0.729 0.432 3.119
B -0.025 -1.053 -2.811
H -1.802 -0.108 1.901
H 3.524 -1.547 -0.367
O 2.595 -1.334 -0.250
O -0.193 1.447 3.494
H 2.817 1.351 -1.861
C -1.391 -2.059 1.059
S -0.679 2.181 0.927

**CO[C@]1(B(O)O)[C@@H](B(O)O)NCCC[C@H]2COCS[C@H]21, C10H21B2NO6S**

Vibrational wavenumbers, cm⁻¹: 31, 86, 91, 99, 110, 122, 134, 144, 164, 166, 192, 201, 207, 236, 255, 260, 272, 281, 311, 316, 338, 356, 369, 400, 441, 459, 476, 509, 515, 552, 566, 582, 597, 622, 633, 654, 689, 699, 709, 732, 768, 798, 813, 844, 878, 903, 922, 933, 966, 971, 994, 1009, 1022, 1031, 1055, 1065, 1073, 1082, 1097, 1105, 1107, 1144, 1155, 1160, 1181, 1186, 1212, 1219, 1243, 1260, 1261, 1275, 1286, 1318, 1330, 1334, 1344, 1350, 1356, 1382, 1387, 1398, 1407, 1422, 1440, 1456, 1461, 1480, 1483, 1491, 1499, 1504, 1507, 1513, 1520, 1523, 2939, 3012, 3016, 3020, 3029, 3032, 3034, 3040, 3044, 3062, 3074, 3097, 3102, 3130, 3135, 3140, 3537, 3724, 3784, 3854, 3854
Zero-point energy: 214.7 kcal/mol
Entropy at 298.15 K (vibrations below 60 cm^-1 counted as 60): 593.5 J/(mol K)
Rotational constants (GHz): 0.410, 0.295, 0.280

41
CO[C@]1(B(O)O)[C@@H](B(O)O)NCCC[C@H]2COCS[C@H]21 C10H21B2NO6S
S 2.054 0.346 0.700
H 0.723 2.400 -2.421
B 0.327 -2.294 1.903
C 0.854 2.532 -1.348
H -3.270 0.154 1.505
O 2.261 -2.368 -0.867
O 0.319 -3.454 -1.485
C -0.072 1.569 -0.571
H -2.384 0.054 -0.001
O 0.900 -1.678 2.970
C -0.806 -0.847 -2.733
H 2.628 -1.569 -0.470
H -1.441 -2.255 0.636
C 0.702 0.226 -0.520
H -0.508 0.189 -2.906
H 0.738 -0.729 2.927
O -1.154 -1.088 -1.381
C -0.039 -1.134 -0.442
H -0.948 1.416 -1.206
H 3.634 2.105 0.316
H 1.236 0.187 -1.473
H 2.065 2.758 0.863
H -2.683 2.388 0.429
O 2.248 2.300 -1.136
H 1.196 -3.983 2.287
H -0.635 -3.350 -1.509
H -1.535 -0.731 2.577
B 0.909 -2.365 -0.931
C -0.670 -1.522 0.921
C -0.555 2.169 0.760
C -2.305 0.366 1.037
O 0.546 -3.615 1.685
H 0.080 1.816 1.571
H -2.209 2.233 2.112
N -1.229 -0.398 1.673
H -0.002 -1.504 -3.074
C 2.557 2.047 0.196
H -1.699 -1.053 -3.319
H 0.619 3.569 -1.092
H -0.444 3.255 0.712
C -2.007 1.858 1.106